**Electron affinities of radicals (calculated, gas phase, 298.15 K, ±0.4 kcal/mol)**

| radical | anion | electron affinity (kcal/mol) |
| --- | --- | --- |
| CSCCCC[S] | CSCCCC[S-] | 51.5 |